Geometry, computed (isolated molecules, Å, at the energy minimum):

22
C8H12O2
C -1.0678 1.9970 0.0700
H -1.7416 2.6101 3.1931
O -3.4355 1.6931 2.6308
C -2.0462 1.9220 2.4057
H 3.0089 -2.8414 -0.2749
C 0.3681 0.2960 -0.9580
C -1.8020 2.5297 1.0633
H -3.7664 1.1880 1.8852
C 1.1003 -0.9498 -0.9791
H -0.3735 0.1387 0.9949
H 0.4020 0.9026 -1.8582
C -0.3426 0.7433 0.0966
H -1.4796 0.9988 2.5372
H -0.9986 2.5536 -0.8587
C 1.7821 -1.3309 -2.0733
H 1.0807 -1.5624 -0.0881
H 1.8016 -0.7195 -2.9653
H -2.2986 3.4765 0.8890
H 3.1782 -4.1704 -1.4473
H 1.5624 -3.6876 -0.8770
O 2.5071 -2.4529 -2.2465
C 2.5608 -3.3342 -1.1392

Structure: CO/C=C/C=C/C=C\CO

22
C8H12O2
C 2.2054 1.5882 0.1713
H 0.9189 0.1689 0.9646
H -0.7234 -1.1560 0.8732
H -1.2414 -3.2156 1.7715
C 2.6953 2.5177 -0.8909
H -2.3027 -1.9158 2.3678
H 3.7444 2.3215 -1.1078
C -1.2423 -1.1359 -0.0730
O -2.8811 -2.7875 0.5801
H -2.8449 -1.9134 -1.2231
C -0.7738 -0.2552 -1.1219
H 0.4939 1.1721 -1.9472
C -2.3150 -1.9198 -0.2799
H 2.7567 1.6282 1.1032
O 2.6549 3.8736 -0.4518
C 0.2830 0.5846 -1.0644
H 1.7576 4.0545 -0.1641
H -2.8541 -3.6081 2.4150
H 2.1380 2.3984 -1.8208
C -2.2761 -2.8799 1.8574
C 1.1474 0.7609 0.0867
H -1.3407 -0.2814 -2.0459

Structure: CO/C=C/C=C\C=C/CO